## Bond lengths and angles (computed, gas phase, atoms numbered as in the SMILES, hydrogens last)

### O=C(/C=C/CF)OCc1ccc([N+](=O)[O-])cc1

bond	length (Å)
O1=C2	1.207
C2-C3	1.476
C3=C4	1.332
C4-C5	1.486
C5-F6	1.380
C2-O7	1.347
O7-C8	1.441
C8-C9	1.502
C9:C10	1.395
C10:C11	1.387
C11:C12	1.386
C12-N13	1.470
N13=O14	1.222
N13-O15	1.222
C12:C16	1.386
C16:C17	1.389
C17:C9	1.394
C3-H18	1.079
C4-H19	1.084
C5-H20	1.091
C5-H21	1.091
C8-H22	1.086
C8-H23	1.087
C10-H24	1.082
C11-H25	1.078
C16-H26	1.078
C17-H27	1.080

angle	value (degrees)
O1-C2-C3	125.8
O1-C2-O7	123.7
C3-C2-O7	110.5
C2-C3-C4	119.6
C3-C4-C5	124.3
C4-C5-F6	111.4
C2-O7-C8	115.4
O7-C8-C9	111.1
C8-C9-C10	119.7
C8-C9-C17	120.7
C10-C9-C17	119.6
C9-C10-C11	120.7
C10-C11-C12	118.2
C11-C12-N13	118.6

### O=C(/C=C\CF)OCc1ccc([N+](=O)[O-])cc1

bond	length (Å)
O1=C2	1.210
C2-C3	1.470
C3=C4	1.337
C4-C5	1.494
C5-F6	1.388
C2-O7	1.346
O7-C8	1.441
C8-C9	1.501
C9:C10	1.395
C10:C11	1.387
C11:C12	1.386
C12-N13	1.470
N13=O14	1.222
N13-O15	1.222
C12:C16	1.385
C16:C17	1.389
C17:C9	1.394
C3-H18	1.079
C4-H19	1.083
C5-H20	1.088
C5-H21	1.088
C8-H22	1.086
C8-H23	1.087
C10-H24	1.082
C11-H25	1.078
C16-H26	1.078
C17-H27	1.080

angle	value (degrees)
O1-C2-C3	125.1
O1-C2-O7	123.7
C3-C2-O7	111.2
C2-C3-C4	121.6
C3-C4-C5	126.5
C4-C5-F6	108.3
C2-O7-C8	115.3
O7-C8-C9	111.1
C8-C9-C10	119.7
C8-C9-C17	120.7
C10-C9-C17	119.6
C9-C10-C11	120.7
C10-C11-C12	118.2
C11-C12-N13	118.6